Electron affinities of radicals (computed, isolated molecules, 298.15 K, ±0.02 eV)

radical: anion; electron affinity (eV)
- CC#CCN(C)C(=O)C[CH]C(=O)O: CC#CCN(C)C(=O)C[CH-]C(=O)O; 1.764
- C#CC=CO[C](C#N)C=C: C#CC=CO[C-](C#N)C=C; 1.996
- [CH2]C(=O)c1cncc(N(C)C)c1: [CH2-]C(=O)c1cncc(N(C)C)c1; 2.178
- CC#CCN(C)C(=O)[CH]CC(=O)O: CC#CCN(C)C(=O)[CH-]CC(=O)O; 2.445
- [C]#CC=COC(C#N)C=C: [C-]#CC=COC(C#N)C=C; 3.427
- CC#CCN(C)C(=O)CCC([O])=O: CC#CCN(C)C(=O)CCC(=O)[O-]; 3.630